Computed electron affinities of radicals (gas phase, 298.15 K, machine-learned potential, ±0.5 kcal/mol):

{"radical": "C=CC(C[NH])OC(C)=O", "anion": "C=CC(C[NH-])OC(C)=O", "electron_affinity_kcal_per_mol": 24.7}
{"radical": "C=CC(C[NH])OC(C)=N", "anion": "C=CC(C[NH-])OC(C)=N", "electron_affinity_kcal_per_mol": 28.7}
{"radical": "[CH2]C(=O)OC(C=C)CC", "anion": "C=CC(CC)OC([CH2-])=O", "electron_affinity_kcal_per_mol": 41.8}
{"radical": "C=C[C](C#N)OC(C)=O", "anion": "C=C[C-](C#N)OC(C)=O", "electron_affinity_kcal_per_mol": 43.7}
{"radical": "[CH2]C(=O)OC(C=C)C=C", "anion": "C=CC(C=C)OC([CH2-])=O", "electron_affinity_kcal_per_mol": 44.4}
{"radical": "[CH2]C(=O)OC(C=C)CN", "anion": "C=CC(CN)OC([CH2-])=O", "electron_affinity_kcal_per_mol": 44.9}
{"radical": "C#CC(C=C)OC([CH2])=O", "anion": "C#CC(C=C)OC([CH2-])=O", "electron_affinity_kcal_per_mol": 47.1}
{"radical": "C=CC(F)OC(=O)[CH]F", "anion": "C=CC(F)OC(=O)[CH-]F", "electron_affinity_kcal_per_mol": 48.1}
{"radical": "C#C[CH]C(=O)OCC=C", "anion": "C#C[CH-]C(=O)OCC=C", "electron_affinity_kcal_per_mol": 48.8}
{"radical": "[CH2]C(=O)OC(C#N)C=C", "anion": "C=CC(C#N)OC([CH2-])=O", "electron_affinity_kcal_per_mol": 54.8}
{"radical": "C=CC(C[O])OC(C)=N", "anion": "C=CC(C[O-])OC(C)=N", "electron_affinity_kcal_per_mol": 55.6}
{"radical": "[CH2]C(=O)OC(Br)C=C", "anion": "C=CC(Br)OC([CH2-])=O", "electron_affinity_kcal_per_mol": 56.3}
{"radical": "[C]#CCC(=O)OCC=C", "anion": "[C-]#CCC(=O)OCC=C", "electron_affinity_kcal_per_mol": 75.4}
{"radical": "[C]#CC(C=C)OC(C)=O", "anion": "[C-]#CC(C=C)OC(C)=O", "electron_affinity_kcal_per_mol": 78.3}